**Enthalpies of homolysis of CC(C)CCC(C)Br, computed (gas phase, 298.15 K, from a machine-learned potential, ±0.5 kcal/mol)**

bond,radicals formed,enthalpy of homolysis (kcal/mol)
C-C,[CH3] + C[CH]CCC(C)Br,88.2
C-C,C[CH]C + [CH2]CC(C)Br,87.6
C-C,[CH2]C(C)C + [CH2]C(C)Br,87.3
C-C,[CH2]CC(C)C + C[CH]Br,89.2
C-C,CC(C)CC[CH]Br + [CH3],89.6
C-Br,C[CH]CCC(C)C + [Br],71.8
C-H,[CH2]C(C)CCC(C)Br + [H],101.7
C-H,C[C](C)CCC(C)Br + [H],96.5
C-H,CC(C)[CH]CC(C)Br + [H],99.5
C-H,CC(Br)[CH]CC(C)C + [H],95.7
C-H,C[C](Br)CCC(C)C + [H],97.0
C-H,[CH2]C(Br)CCC(C)C + [H],99.9